Enthalpies of isomers of C7H8F2O2, calculated (gas phase, 298.15 K, from a machine-learned potential, ±0.9 kJ/mol):

| isomer | enthalpy above the lowest of these (kJ/mol) |
| --- | --- |
| C=C[C@@H]1COC(=O)[C@@H]1C(F)F | 7 |
| C=C[C@@H]1COC(=O)[C@H]1C(F)F | 0 |